**Interaction energies (computed, gas phase, molecules kept rigid in the shapes that they have in contact, zero with the same shapes far apart, machine-learned potential, ±0.1 kcal/mol)**

[OH-] and CC, O···H

distance (Å): interaction energy (kcal/mol)
1.59: -3.4
1.79: -6.8
1.99: -7.6
2.19: -7.2
2.39: -6.3
2.69: -5.0
2.99: -3.8
3.49: -2.4
3.99: -1.6
4.99: -0.7
5.99: -0.3
7.99: -0.1

OCC(=S)Cl and Fc1ccccc1, Cl···C

3.15: -2.6
3.35: -4.5
3.55: -5.0
3.75: -4.7
3.95: -4.2
4.25: -3.3
4.55: -2.5
5.05: -1.6
5.55: -1.0
6.55: -0.5
7.55: -0.3
9.55: -0.1

O=C(S)CCF and CNC, S···N

2.82: -4.5
3.02: -8.2
3.22: -9.1
3.42: -8.5
3.62: -7.5
3.92: -5.7
4.22: -4.1
4.72: -2.4
5.22: -1.4
6.22: -0.5
7.22: -0.2
9.22: 0.0